Conformers, computed (gas phase, atoms numbered as in the SMILES, hydrogens last, ±0.1 kcal/mol):

CS[C@@H]1C=C[C@@H](O)C=C1

conformer: shape | ΔE (kcal/mol)
1: C1-S2-C3-C4 63°; C5-C6-O7-H17 63° | 0.00
2: C1-S2-C3-C4 -73°; C5-C6-O7-H17 61° | 2.62
3: C1-S2-C3-C4 -163°; C5-C6-O7-H17 -169° | 4.53

CC(=O)Oc1cccc(C(=O)OCF)c1

1: C1-C2-O4-C5 -179°; C2-O4-C5-C6 63°; C8-C9-C10-O11 180°; C9-C10-O12-C13 177°; C10-O12-C13-F14 -83° | 0.00
2: C1-C2-O4-C5 -178°; C2-O4-C5-C6 -59°; C8-C9-C10-O11 -178°; C9-C10-O12-C13 -177°; C10-O12-C13-F14 84° | 0.00
3: C1-C2-O4-C5 -178°; C2-O4-C5-C6 -120°; C8-C9-C10-O11 0°; C9-C10-O12-C13 178°; C10-O12-C13-F14 -84° | 0.02
4: C1-C2-O4-C5 180°; C2-O4-C5-C6 -59°; C8-C9-C10-O11 179°; C9-C10-O12-C13 178°; C10-O12-C13-F14 -84° | 0.03
5: C1-C2-O4-C5 178°; C2-O4-C5-C6 57°; C8-C9-C10-O11 2°; C9-C10-O12-C13 -177°; C10-O12-C13-F14 85° | 0.05

NS(=O)(=O)C1(NC(=O)NS(=O)(=O)[C@H]2CC[C@H](Br)CN2)CC1

1: H22-N1-S2-O3 66°; N1-S2-C5-N6 87°; S2-C5-N6-C7 -65°; C5-N6-C7-O8 -7°; N6-C7-N9-S10 -14°; S10 on C13 equatorial; Br17 on C16 equatorial; hydrogen bond N1-H···O8 2.03 Å; hydrogen bond N6-H···O11 1.94 Å | 0.00
2: H22-N1-S2-O3 -52°; N1-S2-C5-N6 50°; S2-C5-N6-C7 -84°; C5-N6-C7-O8 -12°; N6-C7-N9-S10 -2°; S10 on C13 equatorial; Br17 on C16 equatorial; hydrogen bond N6-H···O11 2.10 Å | 2.00
3: H22-N1-S2-O3 69°; N1-S2-C5-N6 93°; S2-C5-N6-C7 -59°; C5-N6-C7-O8 -14°; N6-C7-N9-S10 -165°; S10 on C13 equatorial; Br17 on C16 equatorial; hydrogen bond N1-H···O8 2.01 Å; hydrogen bond N19-H···O3 2.15 Å | 4.37
4: H22-N1-S2-O3 -3°; N1-S2-C5-N6 -57°; S2-C5-N6-C7 -100°; C5-N6-C7-O8 -148°; N6-C7-N9-S10 -160°; S10 on C13 equatorial; Br17 on C16 equatorial; hydrogen bond N9-H···O3 1.97 Å | 4.98
5: H22-N1-S2-O3 50°; N1-S2-C5-N6 96°; S2-C5-N6-C7 -65°; C5-N6-C7-O8 -6°; N6-C7-N9-S10 22°; hydrogen bond N1-H···O8 2.12 Å; hydrogen bond N6-H···O11 1.99 Å | 5.99

NS(=O)(=O)C1(NC(=O)NS(=O)(=O)[C@H]2CC[C@@H](Br)CN2)CC1

1: H22-N1-S2-O3 -15°; N1-S2-C5-N6 -58°; S2-C5-N6-C7 -89°; C5-N6-C7-O8 -25°; N6-C7-N9-S10 -70°; S10 on C13 axial; Br17 on C16 equatorial; hydrogen bond N1-H···O12 2.21 Å | 0.00
2: H22-N1-S2-O3 3°; N1-S2-C5-N6 -180°; S2-C5-N6-C7 -89°; C5-N6-C7-O8 -170°; N6-C7-N9-S10 -166°; S10 on C13 axial; Br17 on C16 equatorial; hydrogen bond N9-H···O4 2.02 Å | 4.26
3: H22-N1-S2-O3 124°; N1-S2-C5-N6 -174°; S2-C5-N6-C7 82°; C5-N6-C7-O8 29°; N6-C7-N9-S10 -180°; S10 on C13 axial; Br17 on C16 equatorial; hydrogen bond N19-H···O3 2.18 Å | 5.91
4: H22-N1-S2-O3 8°; N1-S2-C5-N6 177°; S2-C5-N6-C7 -91°; C5-N6-C7-O8 -8°; N6-C7-N9-S10 13°; S10 on C13 axial; Br17 on C16 equatorial; hydrogen bond N6-H···O11 1.97 Å | 7.08